Tautomers, computed (gas phase, 298.15 K, from a machine-learned potential, ±0.02 eV)

tautomer A	tautomer B	ΔH (A to B) (eV)	ΔG (A to B) (eV)
C=C(O)Oc1coc(C2CC2)n1	CC(=O)Oc1coc(C2CC2)n1	-1.105	-1.139
C=C(O)ONCc1ccc(F)cc1	CC(=O)ONCc1ccc(F)cc1	-1.108	-1.138